**Calculated conformers (isolated molecules, atoms numbered as in the SMILES, hydrogens last, ±0.1 kcal/mol)**

C=C=CCc1ccc(C#N)cc1

| conformer | shape | energy above the lowest (kcal/mol) |
| --- | --- | --- |
| 1 | C2-C3-C4-C5 0°; C3-C4-C5-C6 -89° | 0.00 |
| 2 | C2-C3-C4-C5 -118°; C3-C4-C5-C6 -123° | 0.11 |
| 3 | C2-C3-C4-C5 -119°; C3-C4-C5-C6 85° | 0.27 |

C=C=CCc1ccc(C)cc1

| conformer | shape | energy above the lowest (kcal/mol) |
| --- | --- | --- |
| 1 | C2-C3-C4-C5 -119°; C3-C4-C5-C6 -121° | 0.00 |
| 2 | C2-C3-C4-C5 119°; C3-C4-C5-C6 -63° | 0.01 |
| 3 | C2-C3-C4-C5 -118°; C3-C4-C5-C6 -121° | 0.05 |
| 4 | C2-C3-C4-C5 -116°; C3-C4-C5-C6 81° | 0.14 |
| 5 | C2-C3-C4-C5 122°; C3-C4-C5-C6 -88° | 0.21 |